Conformers (computed, isolated molecules, atoms numbered as in the SMILES, hydrogens last, from a machine-learned potential, ±0.1 kcal/mol):

**N#CCSc1nc(C(F)F)cs1**

conformer	shape	energy above the lowest (kcal/mol)
1	C2-C3-S4-C5 71°; C3-S4-C5-N6 9°; N6-C7-C8-F9 70°	0.00
2	C2-C3-S4-C5 -179°; C3-S4-C5-N6 1°; N6-C7-C8-F9 -71°	0.81
3	C2-C3-S4-C5 180°; C3-S4-C5-N6 0°; N6-C7-C8-F9 121°	1.73

**N#CCSc1nnc2csnc2c1C#COC(=O)c1nn[nH]n1**

conformer	shape	energy above the lowest (kcal/mol)
1	C2-C3-S4-C5 78°; C3-S4-C5-N6 30°; C15-O16-C17-O18 -161°; O16-C17-C19-N20 -136°; hydrogen bond N22-H···N1 2.16 Å	0.00
2	C2-C3-S4-C5 78°; C3-S4-C5-N6 41°; C15-O16-C17-O18 164°; O16-C17-C19-N20 148°; hydrogen bond N22-H···N1 1.97 Å	0.28
3	C2-C3-S4-C5 87°; C3-S4-C5-N6 28°; C15-O16-C17-O18 -164°; O16-C17-C19-N20 64°; hydrogen bond N22-H···N1 2.06 Å	1.37
4	C2-C3-S4-C5 71°; C3-S4-C5-N6 10°; C15-O16-C17-O18 -1°; O16-C17-C19-N20 -2°	1.40
5	C2-C3-S4-C5 72°; C3-S4-C5-N6 8°; C15-O16-C17-O18 0°; O16-C17-C19-N20 1°	2.38